# Enthalpies of homolysis, computed (gas phase, 298.15 K, from a machine-learned potential, ±2 kJ/mol)

## NCCNC(=O)OCCN

| bond | radicals formed | enthalpy of homolysis (kJ/mol) |
| --- | --- | --- |
| C-C | [CH2]N + [CH2]NC(=O)OCCN | 325.9 |
| C-C | [CH2]OC(=O)NCCN + [CH2]N | 344.0 |
| C-N | [CH2]COC(=O)NCCN + amino radical ([NH2]) | 363.7 |
| C-N | amino radical ([NH2]) + [CH2]CNC(=O)OCCN | 367.4 |
| C-O | NCCNC([O])=O + [CH2]CN | 374.1 |
| C-H | N[CH]COC(=O)NCCN + hydrogen atom ([H]) | 378.1 |
| C-H | N[CH]CNC(=O)OCCN + hydrogen atom ([H]) | 382.7 |
| C-H | NC[CH]NC(=O)OCCN + hydrogen atom ([H]) | 387.3 |
| C-N | [CH2]CN + [NH]C(=O)OCCN | 409.4 |
| C-O | NCCN[C]=O + NCC[O] | 412.4 |
| C-H | NC[CH]OC(=O)NCCN + hydrogen atom ([H]) | 413.9 |
| N-H | [NH]CCNC(=O)OCCN + hydrogen atom ([H]) | 417.3 |
| N-H | [NH]CCOC(=O)NCCN + hydrogen atom ([H]) | 420.6 |
| C-N | [NH]CCN + NCCO[C]=O | 424.8 |
| N-H | NCC[N]C(=O)OCCN + hydrogen atom ([H]) | 450.7 |

## CC(=O)NCC(C)CC(=O)O

| bond | radicals formed | enthalpy of homolysis (kJ/mol) |
| --- | --- | --- |
| C-C | [CH2]NC(C)=O + C[CH]CC(=O)O | 349.9 |
| C-C | C[CH]CNC(C)=O + [CH2]C(=O)O | 362.6 |
| C-C | CC(=O)NC[CH]CC(=O)O + methyl radical ([CH3]) | 369.1 |
| C-C | methyl radical ([CH3]) + CC(CN[C]=O)CC(=O)O | 370.3 |
| C-H | CC(=O)N[CH]C(C)CC(=O)O + hydrogen atom ([H]) | 385.1 |
| C-C | [CH2]C(C)CNC(C)=O + O=[C]O | 394.7 |
| C-H | CC(=O)NCC(C)[CH]C(=O)O + hydrogen atom ([H]) | 398.4 |
| C-H | C[C](CNC(C)=O)CC(=O)O + hydrogen atom ([H]) | 405.6 |
| C-N | acetyl radical (C[C]=O) + CC(C[NH])CC(=O)O | 407.0 |
| C-N | CC([NH])=O + [CH2]C(C)CC(=O)O | 408.1 |
| C-H | [CH2]C(=O)NCC(C)CC(=O)O + hydrogen atom ([H]) | 414.6 |
| C-H | [CH2]C(CNC(C)=O)CC(=O)O + hydrogen atom ([H]) | 426.4 |
| N-H | CC(=O)[N]CC(C)CC(=O)O + hydrogen atom ([H]) | 448.7 |
| O-H | CC(=O)NCC(C)CC([O])=O + hydrogen atom ([H]) | 457.7 |
| C-O | CC(=O)NCC(C)C[C]=O + hydroxyl radical ([OH]) | 459.5 |

## C#Cc1nc(NC(C)=O)co1

| bond | radicals formed | enthalpy of homolysis (kJ/mol) |
| --- | --- | --- |
| C-N | C#Cc1nc([NH])co1 + acetyl radical (C[C]=O) | 350.3 |
| C-C | C#Cc1nc(N[C]=O)co1 + methyl radical ([CH3]) | 378.2 |
| C-H | C#Cc1nc(NC([CH2])=O)co1 + hydrogen atom ([H]) | 409.5 |
| N-H | C#Cc1nc([N]C(C)=O)co1 + hydrogen atom ([H]) | 411.3 |
| C-N | C#Cc1n[c]co1 + CC([NH])=O | 499.3 |
| C-H | C#Cc1nc(NC(C)=O)[c]o1 + hydrogen atom ([H]) | 516.4 |
| C-H | [C]#Cc1nc(NC(C)=O)co1 + hydrogen atom ([H]) | 541.2 |
| C-C | [C]#C + CC(=O)Nc1co[c]n1 | 602.0 |

## C=CC(CCO)OC=CSC

| bond | radicals formed | enthalpy of homolysis (kJ/mol) |
| --- | --- | --- |
| C-O | C=C[CH]CCO + CSC=C[O] | 184.0 |
| C-S | C=CC(CCO)OC=C[S] + methyl radical ([CH3]) | 264.0 |
| C-C | C=C[CH]OC=CSC + [CH2]CO | 316.5 |
| C-H | C=C[C](CCO)OC=CSC + hydrogen atom ([H]) | 356.4 |
| C-S | [CH]=COC(C=C)CCO + C[S] | 366.6 |
| C-C | [CH2]C(C=C)OC=CSC + [CH2]O | 375.4 |
| C-H | [CH2]SC=COC(C=C)CCO + hydrogen atom ([H]) | 393.5 |
| C-H | C=CC(C[CH]O)OC=CSC + hydrogen atom ([H]) | 397.7 |
| C-O | [CH2]CC(C=C)OC=CSC + hydroxyl radical ([OH]) | 403.9 |
| C-C | vinyl radical ([CH]=C) + CSC=CO[CH]CCO | 412.1 |
| C-O | C=CC([O])CCO + [CH]=CSC | 423.4 |
| C-H | C=CC([CH]CO)OC=CSC + hydrogen atom ([H]) | 424.0 |
| C-H | C=CC(CCO)OC=[C]SC + hydrogen atom ([H]) | 433.5 |
| C-H | C=CC(CCO)O[C]=CSC + hydrogen atom ([H]) | 446.4 |
| O-H | C=CC(CC[O])OC=CSC + hydrogen atom ([H]) | 456.7 |
| C-H | C=[C]C(CCO)OC=CSC + hydrogen atom ([H]) | 460.5 |
| C-H | [CH]=CC(CCO)OC=CSC + hydrogen atom ([H]) | 465.2 |

## ON1CCC(Cc2ccccc2)CC1

| bond | radicals formed | enthalpy of homolysis (kJ/mol) |
| --- | --- | --- |
| N-O | hydroxyl radical ([OH]) + c1ccc(CC2CC[N]CC2)cc1 | 266.1 |
| O-H | [O]N1CCC(Cc2ccccc2)CC1 + hydrogen atom ([H]) | 312.6 |
| C-C | ON1CC[CH]CC1 + benzyl radical ([CH2]c1ccccc1) | 325.4 |
| C-H | ON1CCC([CH]c2ccccc2)CC1 + hydrogen atom ([H]) | 376.5 |
| C-H | ON1[CH]CC(Cc2ccccc2)CC1 + hydrogen atom ([H]) | 398.7 |
| C-H | ON1CC[C](Cc2ccccc2)CC1 + hydrogen atom ([H]) | 409.4 |
| C-H | ON1C[CH]C(Cc2ccccc2)CC1 + hydrogen atom ([H]) | 420.4 |
| C-C | [CH2]C1CCN(O)CC1 + phenyl radical ([c]1ccccc1) | 433.2 |
| C-H | ON1CCC(Cc2c[c]ccc2)CC1 + hydrogen atom ([H]) | 470.4 |
| C-H | ON1CCC(Cc2[c]cccc2)CC1 + hydrogen atom ([H]) | 470.8 |
| C-H | ON1CCC(Cc2cc[c]cc2)CC1 + hydrogen atom ([H]) | 472.2 |

## COC1CCC(C2CC2)CC1

| bond | radicals formed | enthalpy of homolysis (kJ/mol) |
| --- | --- | --- |
| C-O | methyl radical ([CH3]) + [O]C1CCC(C2CC2)CC1 | 348.5 |
| C-O | methoxy radical (C[O]) + [CH]1CCC(C2CC2)CC1 | 362.4 |
| C-H | CO[C]1CCC(C2CC2)CC1 + hydrogen atom ([H]) | 397.9 |
| C-H | [CH2]OC1CCC(C2CC2)CC1 + hydrogen atom ([H]) | 398.4 |
| C-H | COC1CC[C](C2CC2)CC1 + hydrogen atom ([H]) | 403.5 |
| C-C | COC1CC[CH]CC1 + [CH]1CC1 | 412.1 |
| C-H | COC1C[CH]C(C2CC2)CC1 + hydrogen atom ([H]) | 414.6 |
| C-H | COC1[CH]CC(C2CC2)CC1 + hydrogen atom ([H]) | 415.5 |
| C-H | COC1CCC([C]2CC2)CC1 + hydrogen atom ([H]) | 445.5 |
| C-H | COC1CCC(C2[CH]C2)CC1 + hydrogen atom ([H]) | 455.1 |

## CC(=O)Nc1coc(N(C)C)n1

| bond | radicals formed | enthalpy of homolysis (kJ/mol) |
| --- | --- | --- |
| C-N | C[N]c1nc(NC(C)=O)co1 + methyl radical ([CH3]) | 286.0 |
| C-N | acetyl radical (C[C]=O) + CN(C)c1nc([NH])co1 | 333.9 |
| C-C | methyl radical ([CH3]) + CN(C)c1nc(N[C]=O)co1 | 375.0 |
| C-H | [CH2]N(C)c1nc(NC(C)=O)co1 + hydrogen atom ([H]) | 387.2 |
| N-H | CC(=O)[N]c1coc(N(C)C)n1 + hydrogen atom ([H]) | 388.4 |
| C-H | [CH2]C(=O)Nc1coc(N(C)C)n1 + hydrogen atom ([H]) | 408.5 |
| C-N | CC(=O)Nc1co[c]n1 + C[N]C | 454.7 |
| C-H | CC(=O)Nc1[c]oc(N(C)C)n1 + hydrogen atom ([H]) | 486.2 |
| C-N | CC([NH])=O + CN(C)c1n[c]co1 | 498.0 |

## NCc1cc(C(N)=O)nc(C(=O)O)n1

| bond | radicals formed | enthalpy of homolysis (kJ/mol) |
| --- | --- | --- |
| C-H | N[CH]c1cc(C(N)=O)nc(C(=O)O)n1 + hydrogen atom ([H]) | 311.3 |
| C-N | amino radical ([NH2]) + [CH2]c1cc(C(N)=O)nc(C(=O)O)n1 | 317.2 |
| C-C | [CH2]N + NC(=O)c1c[c]nc(C(=O)O)n1 | 398.5 |
| C-C | NCc1cc(C(N)=O)n[c]n1 + O=[C]O | 417.3 |
| C-C | NCc1c[c]nc(C(=O)O)n1 + N[C]=O | 418.5 |
| N-H | [NH]Cc1cc(C(N)=O)nc(C(=O)O)n1 + hydrogen atom ([H]) | 420.1 |
| C-N | NCc1cc([C]=O)nc(C(=O)O)n1 + amino radical ([NH2]) | 447.1 |
| C-O | NCc1cc(C(N)=O)nc([C]=O)n1 + hydroxyl radical ([OH]) | 463.7 |
| O-H | NCc1cc(C(N)=O)nc(C([O])=O)n1 + hydrogen atom ([H]) | 464.4 |
| C-H | NCc1[c]c(C(N)=O)nc(C(=O)O)n1 + hydrogen atom ([H]) | 493.9 |
| N-H | [NH]C(=O)c1cc(CN)nc(C(=O)O)n1 + hydrogen atom ([H]) | 497.5 |